## Computed isomers (isolated molecules, 298.15 K)

### C7H11BrO2 (±0.8 kJ/mol)

isomer	ΔH relative to the lowest isomer listed (kJ/mol)
CC(C)[C@@H]1C[C@@H](Br)C(=O)O1	0.0
CC(C)[C@@H]1C[C@H](Br)C(=O)O1	4.8

### C7H7N3O3 (±1 kJ/mol)

isomer	ΔH relative to the lowest isomer listed (kJ/mol)
Nc1c(C(=O)O)ccnc1/C=N/O	0.0
Nc1c(C(=O)O)ccnc1/C=N\O	23.5

### C6H7ClO4 (±0.9 kJ/mol)

isomer	ΔH relative to the lowest isomer listed (kJ/mol)
COC(=O)[C@@H]1COC(=O)[C@@H]1Cl	0.0
COC(=O)[C@@H]1COC(=O)[C@H]1Cl	0.7

### C11H11NO2 (±1 kJ/mol)

isomer	ΔH relative to the lowest isomer listed (kJ/mol)
Nc1ccc(/C=C/C(C=O)C=O)cc1	0.0
Nc1ccc(/C=C\C(C=O)C=O)cc1	5.0

### C13H21N3O3S (±4 kJ/mol)

isomer	ΔH relative to the lowest isomer listed (kJ/mol)
CCC[C@@](C)(CC)c1nsnc1NC(=O)CC(=O)OC	0.0
O=S(=O)(Nc1cnc[nH]1)[C@@]12CCC[C@@H]1C[C@@H](CCO)C2	72.1
O=S(=O)(Nc1[nH]nc2c1CCCCC2)[C@@H]1CC[C@H](O)C1	93.3
CS(=O)(=O)[C@@H]1C[C@@H](C=O)N[C@H]2[C@@H]1CCCCN[C@@H]2C#N	189.3
C=CC1(S(=O)(=O)Nc2n[nH]cc2COC)CCCCC1	227.4
C=C(OCc1cnco1)[C@@]1(NC)C[C@](OC)(SC)CN1	295.7
CS[C@@H]1CCC[C@@]23NC[C@]2(C=O)CCN[C@@]3([N+](=O)[O-])C1	428.0

### C20H35NO2S (±1.4 kJ/mol)

isomer	ΔH relative to the lowest isomer listed (kJ/mol)
OCC[C@@]12CCNCO[C@H]1C[C@@H]1CCC[C@@H]1[C@H]2SC1CCCCC1	0.0
OCC[C@@]12CCNCO[C@@H]1C[C@H]1CCC[C@H]1[C@@H]2SC1CCCCC1	8.1
OCC[C@@]12CCNCO[C@@H]1C[C@H]1CCC[C@@H]1[C@H]2SC1CCCCC1	28.7
OCC[C@@]12CCNCO[C@H]1C[C@@H]1CCC[C@@H]1[C@@H]2SC1CCCCC1	31.4